# Conformers, calculated (isolated molecules, atoms numbered as in the SMILES, hydrogens last, ±0.1 kcal/mol)

## C=C[C@@H](S)S/C=C\c1ccccc1

| conformer | shape | ΔE (kcal/mol) |
| --- | --- | --- |
| 1 | C1-C2-C3-S4 121°; C2-C3-S4-H18 172°; C2-C3-S5-C6 67°; C3-S5-C6-C7 -168°; C6-C7-C8-C9 159° | 0.00 |
| 2 | C1-C2-C3-S4 -10°; C2-C3-S4-H18 170°; C2-C3-S5-C6 -64°; C3-S5-C6-C7 -165°; C6-C7-C8-C9 156° | 0.15 |
| 3 | C1-C2-C3-S4 120°; C2-C3-S4-H18 -67°; C2-C3-S5-C6 170°; C3-S5-C6-C7 -162°; C6-C7-C8-C9 -26° | 0.57 |
| 4 | C1-C2-C3-S4 124°; C2-C3-S4-H18 -42°; C2-C3-S5-C6 70°; C3-S5-C6-C7 162°; C6-C7-C8-C9 -155° | 0.61 |
| 5 | C1-C2-C3-S4 126°; C2-C3-S4-H18 175°; C2-C3-S5-C6 63°; C3-S5-C6-C7 46°; C6-C7-C8-C9 -146° | 1.16 |

## CCO[C@@H]1CCC[C@@]2(OC(F)(F)F)CCC[C@]12/N=N/c1cn[nH]c1

| conformer | shape | ΔE (kcal/mol) |
| --- | --- | --- |
| 1 | C1-C2-O3-C4 -173°; C2-O3-C4-C5 -79°; C7-C8-O9-C10 85°; C8-O9-C10-F11 -40°; C16-C17-N18-N19 -59°; O3 on C4 axial; O9 on C8 axial; C14 on C8 equatorial; C16 on C17 equatorial; N18 on C17 axial | 0.00 |
| 2 | C1-C2-O3-C4 -175°; C2-O3-C4-C5 -138°; C7-C8-O9-C10 53°; C8-O9-C10-F11 43°; C16-C17-N18-N19 -55°; O3 on C4 axial; O9 on C8 axial; C14 on C8 equatorial; C16 on C17 equatorial; N18 on C17 axial | 0.81 |
| 3 | C1-C2-O3-C4 -174°; C2-O3-C4-C5 -143°; C7-C8-O9-C10 87°; C8-O9-C10-F11 -41°; C16-C17-N18-N19 -64° | 3.15 |
| 4 | C1-C2-O3-C4 -171°; C2-O3-C4-C5 -67°; C7-C8-O9-C10 46°; C8-O9-C10-F11 162°; C16-C17-N18-N19 -6° | 3.83 |
| 5 | C1-C2-O3-C4 -175°; C2-O3-C4-C5 -144°; C7-C8-O9-C10 47°; C8-O9-C10-F11 -81°; C16-C17-N18-N19 -60° | 3.88 |

## C#CCOC(=O)[C@@H](C)N

| conformer | shape | ΔE (kcal/mol) |
| --- | --- | --- |
| 1 | C2-C3-O4-C5 80°; C3-O4-C5-O6 4°; O4-C5-C7-C8 75°; C5-C7-N9-H17 60° | 0.00 |
| 2 | C2-C3-O4-C5 81°; C3-O4-C5-O6 4°; O4-C5-C7-C8 83°; C5-C7-N9-H17 -44° | 1.01 |
| 3 | C2-C3-O4-C5 179°; C3-O4-C5-O6 -1°; O4-C5-C7-C8 41°; C5-C7-N9-H17 159° | 1.33 |
| 4 | C2-C3-O4-C5 -80°; C3-O4-C5-O6 -3°; O4-C5-C7-C8 41°; C5-C7-N9-H17 158° | 1.41 |
| 5 | C2-C3-O4-C5 -177°; C3-O4-C5-O6 1°; O4-C5-C7-C8 -157°; C5-C7-N9-H17 50° | 1.50 |

## CCCC(C)(C)[C@@]1(C(N)=O)C[C@@H](C(F)F)Nc2n[nH]nc21

| conformer | shape | ΔE (kcal/mol) |
| --- | --- | --- |
| 1 | C1-C2-C3-C4 174°; C2-C3-C4-C5 46°; C3-C4-C7-C8 167°; C4-C7-C8-N9 -100°; C7-C8-N9-H35 9°; hydrogen bond N9-H···N20 2.23 Å | 0.00 |
| 2 | C1-C2-C3-C4 175°; C2-C3-C4-C5 47°; C3-C4-C7-C8 -72°; C4-C7-C8-N9 -96°; C7-C8-N9-H35 173°; hydrogen bond N9-H···N20 2.23 Å | 0.77 |
| 3 | C1-C2-C3-C4 -171°; C2-C3-C4-C5 69°; C3-C4-C7-C8 -169°; C4-C7-C8-N9 -87°; C7-C8-N9-H35 -180°; hydrogen bond N9-H···N20 2.25 Å | 1.61 |
| 4 | C1-C2-C3-C4 175°; C2-C3-C4-C5 -60°; C3-C4-C7-C8 -76°; C4-C7-C8-N9 -80°; C7-C8-N9-H35 -176°; hydrogen bond N9-H···N20 2.23 Å | 2.55 |

## COc1ccc([C@@H](C)c2ccccc2)cc1

| conformer | shape | ΔE (kcal/mol) |
| --- | --- | --- |
| 1 | C1-O2-C3-C4 179°; C5-C6-C7-C8 171°; C6-C7-C9-C10 138° | 0.00 |
| 2 | C1-O2-C3-C4 1°; C5-C6-C7-C8 102°; C6-C7-C9-C10 63° | 0.13 |
| 3 | C1-O2-C3-C4 2°; C5-C6-C7-C8 171°; C6-C7-C9-C10 -46° | 0.21 |
| 4 | C1-O2-C3-C4 179°; C5-C6-C7-C8 -19°; C6-C7-C9-C10 140° | 0.22 |

## Cc1ccc(N(C)P(C)C)cc1

| conformer | shape | ΔE (kcal/mol) |
| --- | --- | --- |
| 1 | C4-C5-N6-C7 169°; C5-N6-P8-C9 143° | 0.00 |
| 2 | C4-C5-N6-C7 130°; C5-N6-P8-C9 -45° | 1.21 |
| 3 | C4-C5-N6-C7 -63°; C5-N6-P8-C9 62° | 4.70 |
| 4 | C4-C5-N6-C7 -76°; C5-N6-P8-C9 -63° | 4.99 |